Geometry and vibrations, calculated (isolated molecules, Å, at the energy minimum)

C=C[C@@H](C[C@@H](C=C)C(=O)OC)S(C)(=O)=O, C10H16O4S:

31
C10H16O4S
C 0.8401 -1.0957 3.4088
C 1.5357 -0.2643 2.6341
C 1.2644 -0.0047 1.1786
C 0.2155 -0.9242 0.5571
C 0.0760 -0.8649 -0.9690
C -0.4018 -2.1959 -1.4895
C 0.2451 -2.9107 -2.4066
C -0.9381 0.1765 -1.4023
O -1.9026 0.5041 -0.7511
O -0.6784 0.6239 -2.6268
C -1.5746 1.6374 -3.0945
S 0.9532 1.7568 0.9649
C -0.5907 2.0497 1.7640
O 0.7954 2.0073 -0.4420
O 1.9773 2.4551 1.6878
H 1.1050 -1.2212 4.4482
H 0.0046 -1.6732 3.0403
H 2.3584 0.3004 3.0523
H 2.2062 -0.0963 0.6252
H -0.7643 -0.7585 1.0080
H 0.5180 -1.9381 0.8230
H 1.0267 -0.6203 -1.4418
H -1.3306 -2.5640 -1.0656
H -0.1331 -3.8653 -2.7418
H 1.1667 -2.5541 -2.8468
H -1.2307 1.8911 -4.0901
H -2.5935 1.2606 -3.1214
H -1.5223 2.5019 -2.4380
H -0.7255 3.1285 1.7278
H -0.5223 1.7124 2.7946
H -1.3798 1.5456 1.2125

Harmonic vibrations (cm^-1): 33, 64, 65, 93, 98, 112, 121, 143, 165, 183, 202, 218, 219, 244, 267, 293, 330, 339, 363, 402, 417, 454, 485, 515, 567, 607, 670, 688, 715, 786, 814, 886, 933, 945, 951, 960, 986, 989, 996, 1019, 1031, 1038, 1041, 1103, 1131, 1154, 1172, 1184, 1207, 1220, 1247, 1255, 1300, 1319, 1327, 1341, 1354, 1363, 1382, 1403, 1456, 1458, 1459, 1473, 1480, 1496, 1497, 1506, 1687, 1690, 1776, 3024, 3049, 3059, 3066, 3087, 3100, 3144, 3150, 3152, 3159, 3166, 3178, 3183, 3186, 3241, 3248
Zero-point energy: 158.8 kcal/mol
Entropy at 298.15 K (vibrations below 60 cm^-1 counted as 60): 549.8 J/(mol K)
Rotational constants (GHz): 0.740, 0.434, 0.326

CN[C@H](N)O[C@H]1Cc2cc(CN)cc(C#N)c2[C@H](S(C)(=O)=O)C1, C15H22N4O3S:

45
C15H22N4O3S
C 1.6145 4.5764 0.8445
N 1.2222 4.6738 -0.5563
C 0.9800 3.3986 -1.1655
N 0.6642 3.5051 -2.5728
O -0.1045 2.7380 -0.5252
C 0.0746 1.3431 -0.3392
C -0.9845 0.8937 0.6416
C -1.0692 -0.6061 0.7711
C -1.7198 -1.1526 1.8786
C -1.9030 -2.5224 2.0258
C -2.6274 -3.0830 3.2238
N -2.2836 -2.3438 4.4345
C -1.4318 -3.3686 1.0280
C -0.7748 -2.8385 -0.0772
C -0.3261 -3.7211 -1.1147
N 0.0152 -4.3942 -1.9944
C -0.5635 -1.4567 -0.2143
C 0.1866 -0.9209 -1.4034
S 1.9902 -1.2640 -1.2449
C 2.3916 -1.9490 -2.8218
O 2.6954 -0.0169 -1.1232
O 2.1788 -2.2782 -0.2493
C -0.0553 0.5655 -1.6419
H 2.5432 4.0101 0.9099
H 0.8664 4.0847 1.4716
H 1.8037 5.5739 1.2337
H 0.3892 5.2427 -0.6509
H 1.8855 2.7957 -1.0438
H 1.3012 4.1623 -3.0052
H -0.2737 3.8770 -2.6647
H 1.0676 1.1642 0.0819
H -0.8030 1.3412 1.6189
H -1.9489 1.2741 0.2918
H -2.0888 -0.4950 2.6549
H -3.7028 -2.9756 3.0687
H -2.4209 -4.1568 3.2824
H -1.3144 -2.5041 4.6767
H -2.8417 -2.6667 5.2125
H -1.5652 -4.4392 1.1048
H -0.0920 -1.4950 -2.2896
H 2.1347 -1.2293 -3.5955
H 1.8597 -2.8890 -2.9456
H 3.4669 -2.1108 -2.8015
H -1.0694 0.6981 -2.0283
H 0.6326 0.9595 -2.3865

Harmonic vibrations (cm^-1): 19, 32, 35, 46, 55, 66, 91, 121, 126, 132, 139, 173, 195, 196, 203, 219, 237, 243, 246, 259, 263, 287, 310, 328, 343, 361, 380, 407, 417, 451, 463, 486, 489, 507, 533, 558, 573, 581, 599, 624, 636, 668, 713, 748, 763, 770, 811, 847, 879, 891, 904, 922, 940, 943, 955, 978, 986, 996, 1020, 1021, 1033, 1074, 1088, 1110, 1116, 1150, 1156, 1165, 1166, 1171, 1182, 1189, 1220, 1227, 1237, 1253, 1267, 1285, 1299, 1304, 1314, 1342, 1345, 1353, 1362, 1368, 1391, 1403, 1408, 1423, 1446, 1457, 1461, 1468, 1470, 1476, 1495, 1497, 1504, 1505, 1514, 1532, 1625, 1640, 1651, 1662, 2273, 2999, 3015, 3027, 3033, 3036, 3051, 3054, 3058, 3063, 3090, 3091, 3127, 3129, 3162, 3170, 3186, 3189, 3494, 3506, 3516, 3588, 3596
Zero-point energy: 233.7 kcal/mol
Entropy at 298.15 K (vibrations below 60 cm^-1 counted as 60): 672.1 J/(mol K)
Rotational constants (GHz): 0.318, 0.173, 0.126

CN[C@H](N)O[C@@H]1Cc2cc(CN)cc(C#N)c2[C@H](S(C)(=O)=O)C1, C15H22N4O3S:

45
C15H22N4O3S
C -0.6259 0.2634 5.2416
N -1.7646 -0.2891 4.5167
C -1.7534 0.0089 3.1175
N -2.9160 -0.4802 2.4161
O -0.5913 -0.5458 2.5253
C -0.2936 -0.0665 1.2217
C -0.7058 -1.0505 0.1347
C -0.4029 -0.4238 -1.1963
C -1.3048 -0.4708 -2.2564
C -1.0497 0.1667 -3.4683
C -2.0681 0.1471 -4.5812
N -3.0360 1.2439 -4.5441
C 0.1323 0.8876 -3.6060
C 1.0407 0.9532 -2.5521
C 2.2285 1.7456 -2.6984
N 3.1663 2.4211 -2.7795
C 0.7880 0.2890 -1.3434
C 1.8002 0.2905 -0.2315
S 2.9377 -1.0846 -0.5666
C 4.3148 -0.7163 0.4784
O 3.3753 -0.9794 -1.9261
O 2.3312 -2.3016 -0.1049
C 1.2124 0.1722 1.1883
H -0.6418 1.3487 5.1430
H 0.3382 -0.1016 4.8810
H -0.7264 0.0246 6.2973
H -1.8047 -1.2942 4.6366
H -1.7204 1.0994 3.0113
H -2.9408 -1.4914 2.4890
H -3.7482 -0.1240 2.8692
H -0.8303 0.8736 1.0548
H -1.7697 -1.2600 0.2179
H -0.1453 -1.9785 0.2659
H -2.2304 -1.0204 -2.1292
H -2.6229 -0.7903 -4.5495
H -1.5574 0.1845 -5.5431
H -3.5270 1.2381 -3.6588
H -2.5510 2.1311 -4.5921
H 0.3561 1.4029 -4.5308
H 2.4353 1.1730 -0.3231
H 3.9873 -0.6593 1.5128
H 4.7667 0.2141 0.1458
H 5.0086 -1.5437 0.3492
H 1.4508 1.0690 1.7588
H 1.6581 -0.6761 1.7086

Harmonic vibrations (cm^-1): 21, 28, 35, 41, 52, 57, 71, 113, 116, 122, 127, 169, 186, 192, 198, 207, 226, 233, 251, 265, 277, 287, 308, 319, 342, 355, 379, 405, 413, 447, 451, 490, 495, 514, 541, 555, 580, 588, 594, 634, 653, 692, 698, 744, 763, 796, 815, 879, 880, 886, 897, 907, 918, 927, 946, 972, 976, 987, 1011, 1028, 1046, 1081, 1096, 1101, 1114, 1151, 1156, 1157, 1166, 1168, 1179, 1185, 1219, 1225, 1242, 1252, 1285, 1288, 1310, 1319, 1337, 1340, 1351, 1351, 1372, 1375, 1376, 1385, 1390, 1410, 1434, 1458, 1463, 1464, 1466, 1481, 1494, 1498, 1499, 1505, 1509, 1533, 1627, 1645, 1650, 1667, 2276, 3006, 3014, 3023, 3056, 3057, 3057, 3061, 3072, 3092, 3106, 3110, 3128, 3131, 3160, 3168, 3175, 3185, 3486, 3494, 3518, 3579, 3581
Zero-point energy: 233.6 kcal/mol
Entropy at 298.15 K (vibrations below 60 cm^-1 counted as 60): 679.4 J/(mol K)
Rotational constants (GHz): 0.277, 0.178, 0.124